**Conformers, calculated (isolated molecules, atoms numbered as in the SMILES, hydrogens last, from a machine-learned potential, ±0.004 eV)**

Nc1nonc1Oc1cnnc2c1C[C@]2(O)C=O:

conformer	shape	ΔE (eV)
1	H19-N1-C2-N3 -152°; N5-C6-O7-C8 -20°; C6-O7-C8-C9 166°; C14-C15-O16-H24 -134°; C14-C15-C17-O18 133°; hydrogen bond O16-H···O18 2.05 Å	0.000
2	H19-N1-C2-N3 -148°; N5-C6-O7-C8 -115°; C6-O7-C8-C9 -169°; C14-C15-O16-H24 -132°; C14-C15-C17-O18 132°; hydrogen bond O16-H···O18 2.05 Å	0.029
3	H19-N1-C2-N3 4°; N5-C6-O7-C8 -126°; C6-O7-C8-C9 -166°; C14-C15-O16-H24 74°; C14-C15-C17-O18 -33°	0.081
4	H19-N1-C2-N3 20°; N5-C6-O7-C8 -18°; C6-O7-C8-C9 158°; C14-C15-O16-H24 67°; C14-C15-C17-O18 -22°	0.101
5	H19-N1-C2-N3 -154°; N5-C6-O7-C8 -21°; C6-O7-C8-C9 160°; C14-C15-O16-H24 135°; C14-C15-C17-O18 -20°	0.122

Nc1nsc(/C=C/c2nc(B(O)O)n[nH]2)n1:

conformer	shape	ΔE (eV)
1	H17-N1-C2-N3 158°; S4-C5-C6-C7 -180°; C6-C7-C8-N9 1°; N9-C10-B11-O12 -180°; C10-B11-O12-H21 -180°	0.000
2	H17-N1-C2-N3 -159°; S4-C5-C6-C7 -1°; C6-C7-C8-N9 1°; N9-C10-B11-O12 -180°; C10-B11-O12-H21 0°	0.026
3	H17-N1-C2-N3 -20°; S4-C5-C6-C7 2°; C6-C7-C8-N9 1°; N9-C10-B11-O12 0°; C10-B11-O12-H21 0°	0.052
4	H17-N1-C2-N3 -158°; S4-C5-C6-C7 6°; C6-C7-C8-N9 -174°; N9-C10-B11-O12 -180°; C10-B11-O12-H21 0°	0.108
5	H17-N1-C2-N3 21°; S4-C5-C6-C7 180°; C6-C7-C8-N9 0°; N9-C10-B11-O12 178°; C10-B11-O12-H21 -180°	0.279